Bond dissociation enthalpies of CS(=O)CSSCC(=O)O (computed, gas phase, 298.15 K, from a machine-learned potential, ±2 kJ/mol):

bond: radicals formed | bond dissociation enthalpy (kJ/mol)
- C-S: C[S]=O + [CH2]SSCC(=O)O | 209
- C-S: [CH3] + O=[S]CSSCC(=O)O | 232
- C-S: CS(=O)CS[S] + [CH2]C(=O)O | 237
- C-S: [CH2]S(C)=O + O=C(O)CS[S] | 258
- S-S: CS(=O)C[S] + O=C(O)C[S] | 285
- C-C: [CH2]SSCS(C)=O + O=[C]O | 361
- C-H: CS(=O)CSS[CH]C(=O)O + [H] | 374
- C-H: CS(=O)[CH]SSCC(=O)O + [H] | 385
- C-H: [CH2]S(=O)CSSCC(=O)O + [H] | 427
- C-O: CS(=O)CSSC[C]=O + [OH] | 454
- O-H: CS(=O)CSSCC([O])=O + [H] | 455